**Computed vibrations (isolated molecules, harmonic)**

**C#Cc1ncc(N(C)C)cn1, C8H9N3**

Vibrational wavenumbers, cm⁻¹: 64, 72, 130, 158, 186, 191, 275, 283, 370, 424, 450, 465, 508, 544, 555, 645, 658, 664, 680, 803, 836, 914, 948, 966, 1042, 1087, 1134, 1159, 1206, 1213, 1280, 1306, 1313, 1384, 1433, 1455, 1476, 1492, 1498, 1514, 1516, 1537, 1570, 1627, 2177, 2991, 2996, 3094, 3094, 3141, 3149, 3197, 3198, 3466
Zero-point energy: 99.4 kcal/mol
Entropy at 298.15 K (vibrations below 60 cm^-1 counted as 60): 419.9 J/(mol K)
Rotational constants (GHz): 3.639, 0.608, 0.526

**CC(=O)C/C=C(\O)CCC(=O)O, C8H12O4**

Vibrational wavenumbers, cm⁻¹: 33, 35, 46, 71, 91, 109, 155, 180, 224, 274, 337, 385, 409, 437, 522, 553, 572, 609, 648, 674, 682, 737, 764, 808, 824, 827, 930, 963, 974, 1023, 1044, 1055, 1082, 1135, 1174, 1218, 1219, 1241, 1266, 1317, 1333, 1352, 1384, 1397, 1404, 1446, 1467, 1482, 1484, 1489, 1492, 1720, 1747, 1816, 3044, 3050, 3069, 3080, 3116, 3120, 3127, 3151, 3169, 3200, 3587, 3773
Zero-point energy: 123.1 kcal/mol
Entropy at 298.15 K (vibrations below 60 cm^-1 counted as 60): 478.5 J/(mol K)
Rotational constants (GHz): 1.306, 0.675, 0.556

**N#Cc1nnc(OCc2cn[nH]n2)c(NNC(F)F)c1NN, C9H10F2N10O**

Vibrational wavenumbers, cm⁻¹: 18, 25, 35, 44, 48, 59, 72, 92, 129, 140, 171, 183, 210, 228, 237, 264, 290, 320, 336, 360, 378, 424, 461, 496, 503, 511, 531, 536, 571, 605, 622, 655, 671, 685, 690, 715, 721, 759, 793, 807, 860, 868, 920, 953, 990, 1018, 1032, 1045, 1054, 1077, 1115, 1153, 1160, 1168, 1200, 1220, 1230, 1241, 1245, 1263, 1308, 1326, 1344, 1349, 1370, 1375, 1392, 1405, 1441, 1477, 1493, 1506, 1510, 1524, 1532, 1566, 1616, 1636, 1694, 2280, 3085, 3137, 3148, 3279, 3432, 3485, 3501, 3589, 3596, 3674
Zero-point energy: 144.8 kcal/mol
Entropy at 298.15 K (vibrations below 60 cm^-1 counted as 60): 613.5 J/(mol K)
Rotational constants (GHz): 0.296, 0.251, 0.167

**CP(C)CC(=O)/N=C/C#N, C6H9N2OP**

Vibrational wavenumbers, cm⁻¹: 33, 61, 74, 124, 150, 169, 197, 215, 237, 256, 283, 321, 374, 427, 556, 578, 668, 706, 728, 784, 802, 844, 878, 929, 938, 972, 982, 1020, 1113, 1198, 1262, 1326, 1340, 1372, 1454, 1460, 1467, 1477, 1480, 1662, 1753, 2284, 3033, 3035, 3073, 3107, 3119, 3124, 3130, 3135, 3140
Zero-point energy: 89.8 kcal/mol
Entropy at 298.15 K (vibrations below 60 cm^-1 counted as 60): 454.5 J/(mol K)
Rotational constants (GHz): 2.464, 0.545, 0.496

**N[C@H](C=O)C(=O)NCC(F)F, C5H8F2N2O2**

Vibrational wavenumbers, cm⁻¹: 31, 48, 61, 78, 122, 195, 250, 273, 282, 304, 336, 450, 492, 501, 567, 615, 648, 734, 753, 833, 868, 927, 958, 1008, 1117, 1125, 1152, 1156, 1162, 1203, 1265, 1279, 1310, 1359, 1377, 1395, 1409, 1451, 1470, 1563, 1655, 1741, 1778, 3016, 3033, 3085, 3120, 3150, 3495, 3593, 3610
Zero-point energy: 90.6 kcal/mol
Entropy at 298.15 K (vibrations below 60 cm^-1 counted as 60): 448.0 J/(mol K)
Rotational constants (GHz): 2.727, 0.478, 0.442

**C=C[C@H](OC(=O)CS)c1ccco1, C9H10O3S**

Vibrational wavenumbers, cm⁻¹: 18, 47, 58, 70, 78, 98, 163, 180, 223, 268, 289, 325, 362, 420, 495, 580, 610, 660, 686, 716, 755, 759, 827, 832, 864, 884, 898, 922, 949, 962, 980, 990, 1014, 1018, 1033, 1100, 1172, 1181, 1188, 1223, 1239, 1288, 1313, 1328, 1329, 1361, 1426, 1465, 1466, 1547, 1648, 1695, 1792, 2710, 3068, 3113, 3145, 3151, 3180, 3246, 3259, 3270, 3293
Zero-point energy: 109.0 kcal/mol
Entropy at 298.15 K (vibrations below 60 cm^-1 counted as 60): 490.4 J/(mol K)
Rotational constants (GHz): 1.234, 0.353, 0.305